**Computed bond lengths and angles (isolated molecules, atoms numbered as in the SMILES, hydrogens last)**

OB(O)[C@@H](CC1CCCCCC1)C[C@@H]1CCO[C@H]1O

bond: length (Å)
- O1-B2: 1.370
- B2-O3: 1.363
- B2-C4: 1.581
- C4-C5: 1.535
- C5-C6: 1.531
- C6-C7: 1.534
- C7-C8: 1.529
- C8-C9: 1.530
- C9-C10: 1.527
- C10-C11: 1.525
- C11-C12: 1.529
- C4-C13: 1.539
- C13-C14: 1.528
- C14-C15: 1.532
- C15-C16: 1.531
- C16-O17: 1.436
- O17-C18: 1.404
- C18-O19: 1.410
- C12-C6: 1.534
- C18-C14: 1.519
- O1-H20: 0.957
- O3-H21: 0.960
- C4-H22: 1.095
- C5-H23: 1.094
- C5-H24: 1.095
- C6-H25: 1.097
- C7-H26: 1.093
- C7-H27: 1.095
- C8-H28: 1.093
- C8-H29: 1.091
- C9-H30: 1.092
- C9-H31: 1.094
- C10-H32: 1.094
- C10-H33: 1.092
- C11-H34: 1.094
- C11-H35: 1.092
- C12-H36: 1.092
- C12-H37: 1.095
- C13-H38: 1.095
- C13-H39: 1.093
- C14-H40: 1.088
- C15-H41: 1.087
- C15-H42: 1.088
- C16-H43: 1.089
- C16-H44: 1.090
- C18-H45: 1.091
- O19-H46: 0.960

angle: value (degrees)
- O1-B2-O3: 117.2
- O1-B2-C4: 124.4
- O3-B2-C4: 118.4
- B2-C4-C5: 110.5
- B2-C4-C13: 108.7
- C5-C4-C13: 111.5
- C4-C5-C6: 114.6
- C5-C6-C7: 110.3
- C5-C6-C12: 110.5
- C7-C6-C12: 113.6
- C6-C7-C8: 116.5
- C7-C8-C9: 115.4
- C8-C9-C10: 112.8
- C9-C10-C11: 115.7

OB(O)[C@@H](CC1CCCCCC1)C[C@H]1CCO[C@@H]1O

bond: length (Å)
- O1-B2: 1.362
- B2-O3: 1.367
- B2-C4: 1.588
- C4-C5: 1.536
- C5-C6: 1.533
- C6-C7: 1.534
- C7-C8: 1.529
- C8-C9: 1.530
- C9-C10: 1.527
- C10-C11: 1.524
- C11-C12: 1.529
- C4-C13: 1.544
- C13-C14: 1.525
- C14-C15: 1.530
- C15-C16: 1.516
- C16-O17: 1.431
- O17-C18: 1.403
- C18-O19: 1.421
- C12-C6: 1.534
- C18-C14: 1.533
- O1-H20: 0.967
- O3-H21: 0.961
- C4-H22: 1.092
- C5-H23: 1.098
- C5-H24: 1.092
- C6-H25: 1.097
- C7-H26: 1.092
- C7-H27: 1.095
- C8-H28: 1.091
- C8-H29: 1.093
- C9-H30: 1.092
- C9-H31: 1.094
- C10-H32: 1.094
- C10-H33: 1.092
- C11-H34: 1.094
- C11-H35: 1.093
- C12-H36: 1.095
- C12-H37: 1.093
- C13-H38: 1.093
- C13-H39: 1.096
- C14-H40: 1.093
- C15-H41: 1.088
- C15-H42: 1.091
- C16-H43: 1.093
- C16-H44: 1.086
- C18-H45: 1.090
- O19-H46: 0.960

angle: value (degrees)
- O1-B2-O3: 117.3
- O1-B2-C4: 124.6
- O3-B2-C4: 118.0
- B2-C4-C5: 110.4
- B2-C4-C13: 114.2
- C5-C4-C13: 112.8
- C4-C5-C6: 114.5
- C5-C6-C7: 110.7
- C5-C6-C12: 110.0
- C7-C6-C12: 113.8
- C6-C7-C8: 116.5
- C7-C8-C9: 115.5
- C8-C9-C10: 112.9
- C9-C10-C11: 115.6

C#CC/C=N\C(=O)CC(F)(F)F

bond: length (Å)
- C1#C2: 1.204
- C2-C3: 1.461
- C3-C4: 1.508
- C4=N5: 1.268
- N5-C6: 1.398
- C6=O7: 1.207
- C6-C8: 1.519
- C8-C9: 1.508
- C9-F10: 1.338
- C9-F11: 1.339
- C9-F12: 1.334
- C1-H13: 1.062
- C3-H14: 1.089
- C3-H15: 1.093
- C4-H16: 1.087
- C8-H17: 1.086
- C8-H18: 1.087

angle: value (degrees)
- C1-C2-C3: 178.0
- C2-C3-C4: 110.8
- C3-C4-N5: 126.8
- C4-N5-C6: 122.0
- N5-C6-O7: 123.2
- N5-C6-C8: 114.2
- O7-C6-C8: 122.3
- C6-C8-C9: 111.7
- C8-C9-F10: 111.7
- C8-C9-F11: 112.0
- C8-C9-F12: 110.9
- F10-C9-F11: 107.0
- F10-C9-F12: 107.5
- F11-C9-F12: 107.5

C=C(C)CC(=N)OCCC(C)=O

bond: length (Å)
- C1=C2: 1.334
- C2-C3: 1.500
- C2-C4: 1.501
- C4-C5: 1.512
- C5=N6: 1.269
- C5-O7: 1.345
- O7-C8: 1.435
- C8-C9: 1.513
- C9-C10: 1.510
- C10-C11: 1.506
- C10=O12: 1.212
- C1-H13: 1.082
- C1-H14: 1.081
- C3-H15: 1.088
- C3-H16: 1.091
- C3-H17: 1.091
- C4-H18: 1.091
- C4-H19: 1.091
- N6-H20: 1.016
- C8-H21: 1.086
- C8-H22: 1.087
- C9-H23: 1.093
- C9-H24: 1.091
- C11-H25: 1.090
- C11-H26: 1.091
- C11-H27: 1.085

angle: value (degrees)
- C1-C2-C3: 122.6
- C1-C2-C4: 121.3
- C3-C2-C4: 116.1
- C2-C4-C5: 113.1
- C4-C5-N6: 127.9
- C4-C5-O7: 110.1
- N6-C5-O7: 121.9
- C5-O7-C8: 116.5
- O7-C8-C9: 111.1
- C8-C9-C10: 112.0
- C9-C10-C11: 116.4
- C9-C10-O12: 121.7
- C11-C10-O12: 121.9

CC[C@@]1(/C=C/n2cc3c(c2)CC3)CNC[C@@H](SC)C1

bond: length (Å)
- C1-C2: 1.523
- C2-C3: 1.541
- C3-C4: 1.508
- C4=C5: 1.335
- C5-N6: 1.399
- N6:C7: 1.394
- C7:C8: 1.365
- C8:C9: 1.406
- C9:C10: 1.367
- C9-C11: 1.520
- C11-C12: 1.582
- C3-C13: 1.537
- C13-N14: 1.458
- N14-C15: 1.459
- C15-C16: 1.528
- C16-S17: 1.813
- S17-C18: 1.803
- C16-C19: 1.523
- C19-C3: 1.540
- C10:N6: 1.390
- C12-C8: 1.520
- C1-H20: 1.089
- C1-H21: 1.089
- C1-H22: 1.089
- C2-H23: 1.094
- C2-H24: 1.094
- C4-H25: 1.086
- C5-H26: 1.082
- C7-H27: 1.076
- C10-H28: 1.074
- C11-H29: 1.088
- C11-H30: 1.088
- C12-H31: 1.088
- C12-H32: 1.088
- C13-H33: 1.095
- C13-H34: 1.090
- N14-H35: 1.013
- C15-H36: 1.093
- C15-H37: 1.089
- C16-H38: 1.094
- C18-H39: 1.087
- C18-H40: 1.087
- C18-H41: 1.087
- C19-H42: 1.094
- C19-H43: 1.093

angle: value (degrees)
- C1-C2-C3: 115.4
- C2-C3-C4: 109.4
- C2-C3-C13: 110.4
- C2-C3-C19: 107.6
- C4-C3-C13: 113.0
- C4-C3-C19: 108.6
- C13-C3-C19: 107.7
- C3-C4-C5: 125.7
- C4-C5-N6: 126.2
- C5-N6-C7: 122.2
- C5-N6-C10: 127.0
- C7-N6-C10: 110.9
- N6-C7-C8: 105.8
- C7-C8-C9: 108.7

CC[C@@]1(/C=C/n2cc3c(c2)CC3)CNC[C@H](SC)C1

bond: length (Å)
- C1-C2: 1.523
- C2-C3: 1.543
- C3-C4: 1.505
- C4=C5: 1.334
- C5-N6: 1.400
- N6:C7: 1.393
- C7:C8: 1.365
- C8:C9: 1.406
- C9:C10: 1.367
- C9-C11: 1.520
- C11-C12: 1.582
- C3-C13: 1.536
- C13-N14: 1.456
- N14-C15: 1.457
- C15-C16: 1.528
- C16-S17: 1.811
- S17-C18: 1.802
- C16-C19: 1.526
- C19-C3: 1.543
- C10:N6: 1.390
- C12-C8: 1.520
- C1-H20: 1.089
- C1-H21: 1.089
- C1-H22: 1.090
- C2-H23: 1.092
- C2-H24: 1.094
- C4-H25: 1.086
- C5-H26: 1.081
- C7-H27: 1.076
- C10-H28: 1.074
- C11-H29: 1.088
- C11-H30: 1.088
- C12-H31: 1.088
- C12-H32: 1.088
- C13-H33: 1.094
- C13-H34: 1.090
- N14-H35: 1.012
- C15-H36: 1.094
- C15-H37: 1.090
- C16-H38: 1.093
- C18-H39: 1.089
- C18-H40: 1.087
- C18-H41: 1.087
- C19-H42: 1.095
- C19-H43: 1.093

angle: value (degrees)
- C1-C2-C3: 114.9
- C2-C3-C4: 108.3
- C2-C3-C13: 111.5
- C2-C3-C19: 109.5
- C4-C3-C13: 112.3
- C4-C3-C19: 107.4
- C13-C3-C19: 107.7
- C3-C4-C5: 125.5
- C4-C5-N6: 126.0
- C5-N6-C7: 122.1
- C5-N6-C10: 127.0
- C7-N6-C10: 110.9
- N6-C7-C8: 105.8
- C7-C8-C9: 108.6